Conformers, computed (gas phase, atoms numbered as in the SMILES, hydrogens last, from a machine-learned potential, ±0.004 eV)

C[C@]1(OC(F)(F)F)CCS[C@H]2CS[C@@]3(N)CCOC[C@H]3[C@@H]21

conformer	shape	relative energy (eV)
1	C1-C2-O3-C4 -36°; C2-O3-C4-F5 -50°; S13-C14-N15-H32 62°; C1 on C2 axial; O3 on C2 equatorial; C12 on C11 equatorial; C20 on C21 equatorial; S10 on C11 equatorial; N15 on C14 equatorial; C16 on C14 axial; C19 on C20 equatorial; C2 on C21 equatorial; S13 on C14 equatorial; N15 on C14 axial; C21 on C20 axial	0.000
2	C1-C2-O3-C4 -73°; C2-O3-C4-F5 -80°; S13-C14-N15-H32 62°; C1 on C2 axial; O3 on C2 equatorial; C12 on C11 equatorial; C20 on C21 equatorial; S10 on C11 equatorial; N15 on C14 equatorial; C16 on C14 axial; C19 on C20 equatorial; C2 on C21 equatorial; S13 on C14 equatorial; N15 on C14 axial; C21 on C20 axial	0.014
3	C1-C2-O3-C4 -159°; C2-O3-C4-F5 -163°; S13-C14-N15-H32 140°; C1 on C2 axial; O3 on C2 equatorial; C12 on C11 equatorial; C20 on C21 equatorial; S10 on C11 equatorial; N15 on C14 equatorial; C16 on C14 axial; C19 on C20 equatorial; C2 on C21 equatorial; S13 on C14 equatorial; N15 on C14 axial; C21 on C20 axial	0.107
4	C1-C2-O3-C4 -73°; C2-O3-C4-F5 -80°; S13-C14-N15-H32 153°; C1 on C2 axial; O3 on C2 equatorial; C12 on C11 equatorial; C20 on C21 equatorial; S10 on C11 equatorial; N15 on C14 equatorial; C16 on C14 axial; C19 on C20 equatorial; C2 on C21 equatorial; S13 on C14 equatorial; N15 on C14 axial; C21 on C20 axial	0.158
5	C1-C2-O3-C4 -41°; C2-O3-C4-F5 -165°; S13-C14-N15-H32 -54°	0.203

C[C@]1(OC(F)(F)F)CCS[C@H]2CS[C@@]3(N)CCOC[C@@H]3[C@H]21

conformer	shape	relative energy (eV)
1	C1-C2-O3-C4 -33°; C2-O3-C4-F5 -169°; S13-C14-N15-H32 162°	0.000
2	C1-C2-O3-C4 -34°; C2-O3-C4-F5 -169°; S13-C14-N15-H32 73°	0.054
3	C1-C2-O3-C4 -87°; C2-O3-C4-F5 169°; S13-C14-N15-H32 165°; hydrogen bond N15-H···O18 2.22 Å	0.122
4	C1-C2-O3-C4 -33°; C2-O3-C4-F5 -49°; S13-C14-N15-H32 162°; hydrogen bond N15-H···O18 2.27 Å	0.142

C#CC[C@H](Cl)CCl

conformer	shape	relative energy (eV)
1	C2-C3-C4-Cl5 66°; C3-C4-C6-Cl7 -64°	0.000
2	C2-C3-C4-Cl5 -175°; C3-C4-C6-Cl7 57°	0.023
3	C2-C3-C4-Cl5 -67°; C3-C4-C6-Cl7 -67°	0.029
4	C2-C3-C4-Cl5 -174°; C3-C4-C6-Cl7 -173°	0.044
5	C2-C3-C4-Cl5 68°; C3-C4-C6-Cl7 -169°	0.083